Bond dissociation enthalpies of O=C1C=CC=CC1O (computed, gas phase, 298.15 K, machine-learned potential, ±1.9 kJ/mol)

| bond | radicals formed | bond dissociation enthalpy (kJ/mol) |
| --- | --- | --- |
| C-H | O=C1C=CC=C[C]1O + hydrogen atom, [H] | 237 |
| C-O | O=C1[CH]C=CC=C1 + hydroxyl radical, [OH] | 269 |
| O-H | [O]C1C=CC=CC1=O + hydrogen atom, [H] | 461 |
| C-H | O=C1C=[C]C=CC1O + hydrogen atom, [H] | 463 |
| C-H | O=C1C=CC=[C]C1O + hydrogen atom, [H] | 470 |
| C-H | O=C1C=C[C]=CC1O + hydrogen atom, [H] | 471 |
| C-H | O=C1[C]=CC=CC1O + hydrogen atom, [H] | 476 |